# Reaction enthalpies from bond strengths, computed (gas phase, 298.15 K, bond dissociation enthalpies in kJ/mol, ±2 kJ/mol)

C[N+](C)([O-])CCCCl + F (hydrogen fluoride) -> C[N+](C)([O-])CCC(F)Cl + [H][H] (hydrogen)
Broken: C-H in C[N+](C)([O-])CCCCl 410.6, F-H in F (hydrogen fluoride) 570.3
Formed: C-F in C[N+](C)([O-])CCC(F)Cl 473.0, H-H in [H][H] (hydrogen) 435.4
ΔH = 980.9 - 908.4 = 72.5 kJ/mol